**Calculated reaction enthalpies from bond strengths (gas phase, 298.15 K, bond dissociation enthalpies in kJ/mol, ±2 kJ/mol)**

CC(=O)Cc1ccc(C)cc1 + chloromethane, CCl -> 2-butanone, CCC(C)=O + Cc1ccc(Cl)cc1: ΔH -4.1 kJ/mol
  broken: C-C in CC(=O)Cc1ccc(C)cc1 406.8, C-Cl in chloromethane, CCl 349.7
  formed: C-C in 2-butanone, CCC(C)=O 353.8, C-Cl in Cc1ccc(Cl)cc1 406.8